Computed forces (±0.9 kJ/mol/Å), one bond to hydrogen stretched or pressed. Atoms in the order of the SMILES, hydrogens last

molecule                      bond     relaxed length (Å)  length (Å)  force on H, away from its neighbour (kJ/mol/Å)  energy above the relaxed shape (kJ/mol)
N[C@](O)(Cc1ccc(F)cc1)C1CC1   N1–H15   1.013               1.114       -310.3                                          17.6
O=C[C@H]1O[C@H]1c1ccc(F)cc1   C5–H15   1.086               1.302       -381.8                                          50.9
COCC(=S)OCCO                  C8–H18   1.094               1.422       -409.7                                          92.0
CC(=O)CCC[C@H](Br)C(C)=O      C6–H19   1.089               0.958       616.8                                           35.5
COc1ccc([C@H](N)C(=O)NCF)cc1  C12–H25  1.084               1.410       -449.8                                          98.7
CC(=O)[C@H](O)/C=C\CC#N       C1–H11   1.088               1.306       -386.6                                          51.2
CS/C=C/C=C\C=C/CN             C9–H21   1.087               1.304       -382.8                                          51.1